**Proton affinities, computed (gas phase, 298.15 K, ±0.6 kcal/mol)**

**CN(C)C1C(=O)NC1c1ccco1**

ion formed	atom	proton affinity (kcal/mol)
C[NH+](C)C1C(=O)NC1c1ccco1	N	229.2
CN(C)C1C(=[OH+])NC1c1ccco1	O	210.0

**CC(OS(C)(=O)=O)c1ccc(Cl)cc1**

ion formed	atom	proton affinity (kcal/mol)
CC(OS(C)(=O)=[OH+])c1ccc(Cl)cc1	O	196.2
CC([OH+]S(C)(=O)=O)c1ccc(Cl)cc1	O	181.8

**CN(C=CC(F)(F)F)CC(C)(C)C**

ion formed	atom	proton affinity (kcal/mol)
C[NH+](C=CC(F)(F)F)CC(C)(C)C	N	211.9

**N#Cc1ccc(Cc2ccccc2)cn1**

ion formed	atom	proton affinity (kcal/mol)
N#Cc1ccc(Cc2ccccc2)c[nH+]1	N	215.2
[NH+]#Cc1ccc(Cc2ccccc2)cn1	N	195.8

**Cc1cccc(CCCO)c1**

ion formed	atom	proton affinity (kcal/mol)
Cc1cccc(CCC[OH2+])c1	O	201.4

**N#CC(N)CF**

ion formed	atom	proton affinity (kcal/mol)
N#CC([NH3+])CF	N	197.8
[NH+]#CC(N)CF	N	186.6